## Conformers, computed (gas phase, atoms numbered as in the SMILES, hydrogens last, machine-learned potential, ±0.1 kcal/mol)

### C[Si](C)(C)C/C(O)=C\C(N)=O

| conformer | shape | relative energy (kcal/mol) |
| --- | --- | --- |
| 1 | C1-Si2-C5-C6 57°; Si2-C5-C6-O7 85°; C5-C6-O7-H23 -178°; C6-C8-C9-N10 -177°; C8-C9-N10-H25 19° | 0.00 |
| 2 | C1-Si2-C5-C6 -178°; Si2-C5-C6-O7 -86°; C5-C6-O7-H23 179°; C6-C8-C9-N10 179°; C8-C9-N10-H25 170° | 0.09 |
| 3 | C1-Si2-C5-C6 175°; Si2-C5-C6-O7 83°; C5-C6-O7-H23 1°; C6-C8-C9-N10 -176°; C8-C9-N10-H25 16° | 0.22 |
| 4 | C1-Si2-C5-C6 65°; Si2-C5-C6-O7 75°; C5-C6-O7-H23 179°; C6-C8-C9-N10 29°; C8-C9-N10-H25 30° | 3.83 |
| 5 | C1-Si2-C5-C6 -46°; Si2-C5-C6-O7 -72°; C5-C6-O7-H23 179°; C6-C8-C9-N10 36°; C8-C9-N10-H25 169° | 4.39 |

### CC(=O)c1cccc(Br)c1N(C)C

| conformer | shape | relative energy (kcal/mol) |
| --- | --- | --- |
| 1 | C1-C2-C4-C5 39°; C8-C10-N11-C12 -139° | 0.00 |
| 2 | C1-C2-C4-C5 -46°; C8-C10-N11-C12 -78° | 0.08 |
| 3 | C1-C2-C4-C5 135°; C8-C10-N11-C12 78° | 0.50 |
| 4 | C1-C2-C4-C5 122°; C8-C10-N11-C12 136° | 0.87 |

### C(=C/c1cccs1)/OCOc1ccccc1

| conformer | shape | relative energy (kcal/mol) |
| --- | --- | --- |
| 1 | C1-C2-C3-C4 179°; C2-C1-O8-C9 -170°; C1-O8-C9-O10 66°; O8-C9-O10-C11 74°; C9-O10-C11-C12 166° | 0.00 |
| 2 | C1-C2-C3-C4 178°; C2-C1-O8-C9 -168°; C1-O8-C9-O10 64°; O8-C9-O10-C11 72°; C9-O10-C11-C12 170° | 0.01 |
| 3 | C1-C2-C3-C4 -4°; C2-C1-O8-C9 -173°; C1-O8-C9-O10 65°; O8-C9-O10-C11 74°; C9-O10-C11-C12 168° | 1.18 |
| 4 | C1-C2-C3-C4 -7°; C2-C1-O8-C9 -175°; C1-O8-C9-O10 62°; O8-C9-O10-C11 72°; C9-O10-C11-C12 170° | 1.25 |
| 5 | C1-C2-C3-C4 -9°; C2-C1-O8-C9 -151°; C1-O8-C9-O10 95°; O8-C9-O10-C11 -65°; C9-O10-C11-C12 -78° | 3.29 |

### C(=C\c1cccs1)/OCOc1ccccc1

| conformer | shape | relative energy (kcal/mol) |
| --- | --- | --- |
| 1 | C1-C2-C3-C4 176°; C2-C1-O8-C9 -10°; C1-O8-C9-O10 71°; O8-C9-O10-C11 73°; C9-O10-C11-C12 170° | 0.00 |
| 2 | C1-C2-C3-C4 -179°; C2-C1-O8-C9 -172°; C1-O8-C9-O10 64°; O8-C9-O10-C11 74°; C9-O10-C11-C12 -11° | 0.34 |
| 3 | C1-C2-C3-C4 173°; C2-C1-O8-C9 171°; C1-O8-C9-O10 64°; O8-C9-O10-C11 76°; C9-O10-C11-C12 -14° | 0.40 |
| 4 | C1-C2-C3-C4 1°; C2-C1-O8-C9 -8°; C1-O8-C9-O10 70°; O8-C9-O10-C11 73°; C9-O10-C11-C12 170° | 1.13 |

### N#CC[C@@H](F)CCCO

| conformer | shape | relative energy (kcal/mol) |
| --- | --- | --- |
| 1 | C2-C3-C4-F5 173°; C3-C4-C6-C7 180°; C4-C6-C7-C8 178°; C6-C7-C8-O9 61°; C7-C8-O9-H19 -179° | 0.00 |
| 2 | C2-C3-C4-F5 174°; C3-C4-C6-C7 -174°; C4-C6-C7-C8 -56°; C6-C7-C8-O9 -53°; C7-C8-O9-H19 -177° | 0.25 |
| 3 | C2-C3-C4-F5 173°; C3-C4-C6-C7 179°; C4-C6-C7-C8 179°; C6-C7-C8-O9 -177°; C7-C8-O9-H19 -63° | 0.88 |
| 4 | C2-C3-C4-F5 -70°; C3-C4-C6-C7 62°; C4-C6-C7-C8 174°; C6-C7-C8-O9 -179°; C7-C8-O9-H19 -178° | 1.02 |
| 5 | C2-C3-C4-F5 -69°; C3-C4-C6-C7 177°; C4-C6-C7-C8 178°; C6-C7-C8-O9 62°; C7-C8-O9-H19 -86° | 1.05 |

### CC(=O)[C@@]12CCO[C@@H](S(=O)(=O)NC(=O)c3cscn3)C[C@H]1CCN2

| conformer | shape | relative energy (kcal/mol) |
| --- | --- | --- |
| 1 | C1-C2-C4-C5 33°; O7-C8-S9-O10 168°; C8-S9-N12-C13 79°; S9-N12-C13-O14 2°; N12-C13-C15-C16 179° | 0.00 |
| 2 | C1-C2-C4-C5 -29°; O7-C8-S9-O10 68°; C8-S9-N12-C13 81°; S9-N12-C13-O14 -3°; N12-C13-C15-C16 -178° | 0.92 |
| 3 | C1-C2-C4-C5 -135°; O7-C8-S9-O10 -60°; C8-S9-N12-C13 65°; S9-N12-C13-O14 -12°; N12-C13-C15-C16 -179° | 1.52 |
| 4 | C1-C2-C4-C5 -83°; O7-C8-S9-O10 68°; C8-S9-N12-C13 80°; S9-N12-C13-O14 -2°; N12-C13-C15-C16 -180° | 1.82 |
| 5 | C1-C2-C4-C5 37°; O7-C8-S9-O10 160°; C8-S9-N12-C13 78°; S9-N12-C13-O14 -18°; N12-C13-C15-C16 -179° | 1.87 |